Geometry, computed (isolated molecules, Å, at the energy minimum):

**COc1ccc(CC(=O)[C@H](O)[N+](=O)[O-])cc1, C10H11NO5**

Rotational constants (GHz): 1.098, 0.263, 0.241

27
C10H11NO5
C -4.513 0.041 -0.421
O -3.650 -0.970 0.067
C -2.370 -0.610 0.334
C -1.856 0.670 0.153
C -0.521 0.925 0.465
C 0.306 -0.075 0.960
C 1.758 0.195 1.278
C 2.644 -0.415 0.227
O 3.434 -1.306 0.432
C 2.539 0.097 -1.227
O 3.215 -0.702 -2.084
N 3.140 1.514 -1.195
O 2.366 2.414 -0.894
O 4.324 1.629 -1.424
C -0.224 -1.358 1.131
C -1.545 -1.626 0.825
H -5.477 -0.434 -0.565
H -4.611 0.855 0.299
H -4.156 0.438 -1.372
H -2.473 1.472 -0.221
H -0.123 1.920 0.314
H 1.933 1.271 1.305
H 2.047 -0.237 2.234
H 1.510 0.256 -1.538
H 3.857 -1.199 -1.555
H 0.406 -2.151 1.513
H -1.963 -2.613 0.960

**CP(C)[C@H](O)C(=O)CB(O)O, C5H12BO4P**

Rotational constants (GHz): 1.864, 0.467, 0.432

23
C5H12BO4P
C 0.021 2.079 1.540
P 1.091 0.604 1.344
C 2.716 1.428 1.143
C 0.776 0.275 -0.485
O 0.975 1.395 -1.302
C -0.617 -0.269 -0.653
O -1.424 0.384 -1.302
C -0.974 -1.578 -0.026
B -1.806 -2.525 -0.996
O -2.618 -2.034 -1.962
O -1.699 -3.867 -0.809
H 0.200 2.810 0.752
H 0.234 2.533 2.507
H -1.029 1.788 1.531
H 2.679 2.191 0.369
H 3.473 0.687 0.889
H 2.995 1.882 2.094
H 1.481 -0.521 -0.755
H 0.108 1.584 -1.690
H -1.639 -1.352 0.816
H -0.102 -2.073 0.396
H -2.576 -1.069 -1.984
H -2.263 -4.352 -1.416

**CP(C)[C@H](O)C(=O)CBr, C5H10BrO2P**

Rotational constants (GHz): 1.711, 0.468, 0.435

19
C5H10BrO2P
C -1.747 -0.867 0.531
P -0.985 0.589 -0.280
C -1.452 0.258 -2.020
C 0.788 -0.043 -0.388
O 0.896 -1.321 -0.954
C 1.388 -0.031 0.994
O 1.662 -1.078 1.543
C 1.606 1.292 1.682
Br 3.128 2.171 0.855
H -2.829 -0.748 0.511
H -1.476 -1.791 0.022
H -1.435 -0.924 1.574
H -1.161 -0.748 -2.319
H -2.531 0.372 -2.117
H -0.974 0.986 -2.674
H 1.317 0.686 -1.009
H 1.193 -1.898 -0.236
H 1.853 1.133 2.725
H 0.760 1.960 1.558

**CP(C)[C@H](O)C(=O)CC(F)F, C6H11F2O2P**

Rotational constants (GHz): 1.582, 0.550, 0.492

22
C6H11F2O2P
C -1.151 -0.983 2.602
P -0.160 -0.997 1.061
C -1.447 -1.506 -0.139
C -0.206 0.864 0.743
O -1.482 1.428 0.863
C 0.359 1.138 -0.624
O -0.358 1.601 -1.489
C 1.815 0.835 -0.882
C 2.022 0.329 -2.286
F 1.441 -0.896 -2.411
F 3.349 0.168 -2.519
H -1.409 -2.011 2.852
H -0.555 -0.577 3.418
H -2.059 -0.394 2.486
H -1.052 -1.450 -1.153
H -1.715 -2.543 0.059
H -2.336 -0.883 -0.056
H 0.470 1.297 1.490
H -1.710 1.738 -0.026
H 2.202 0.101 -0.177
H 2.375 1.764 -0.759
H 1.607 0.977 -3.053